# Proton affinities (computed, gas phase, 298.15 K, ±0.4 kcal/mol)

## CC(=O)SCCl

ion formed: atom | proton affinity (kcal/mol)
CC(=[OH+])SCCl: O | 192.9
CC(=O)[SH+]CCl: S | 181.3

## CC(=O)SCF

CC(=[OH+])SCF: O | 191.5
CC(=O)[SH+]CF: S | 179.9

## CC(=O)SCOC(F)(F)F

CC(=[OH+])SCOC(F)(F)F: O | 191.9
CC(=O)[SH+]COC(F)(F)F: S | 178.7

## CC(=O)SCOc1ccccc1

CC(=[OH+])SCOc1ccccc1: O | 204.5
CC(=O)[SH+]COc1ccccc1: S | 190.0

## CC(=O)SCP(C)C

CC(=O)SC[PH+](C)C: P | 228.7
CC(=[OH+])SCP(C)C: O | 208.2
CC(=O)[SH+]CP(C)C: S | 191.4

## CC(=O)SCS

CC(=[OH+])SCS: O | 196.4
CC(=O)[SH+]CS: S | 185.0

## CC(=O)SC[N+](=O)[O-]

CC(=[OH+])SC[N+](=O)[O-]: O | 192.4
CC(=O)[SH+]C[N+](=O)[O-]: S | 176.9

## CC(=O)SC[SiH3]

CC(=[OH+])SC[SiH3]: O | 200.1
CC(=O)[SH+]C[SiH3]: S | 189.0